**Conformers, computed (isolated molecules, atoms numbered as in the SMILES, hydrogens last, ±0.4 kJ/mol)**

FC/N=C\CCc1ccccc1:

conformer,shape,relative energy (kJ/mol)
1,F1-C2-N3-C4 175°; N3-C4-C5-C6 103°; C4-C5-C6-C7 -68°; C5-C6-C7-C8 91°,0.00
2,F1-C2-N3-C4 -19°; N3-C4-C5-C6 -96°; C4-C5-C6-C7 65°; C5-C6-C7-C8 79°,0.32
3,F1-C2-N3-C4 5°; N3-C4-C5-C6 -86°; C4-C5-C6-C7 -179°; C5-C6-C7-C8 93°,1.08
4,F1-C2-N3-C4 -6°; N3-C4-C5-C6 88°; C4-C5-C6-C7 58°; C5-C6-C7-C8 78°,2.23
5,F1-C2-N3-C4 -175°; N3-C4-C5-C6 103°; C4-C5-C6-C7 179°; C5-C6-C7-C8 -89°,5.84

N#CC/C=N\CCl:

conformer,shape,relative energy (kJ/mol)
1,C2-C3-C4-N5 151°; C4-N5-C6-Cl7 65°,0.00
2,C2-C3-C4-N5 131°; C4-N5-C6-Cl7 -71°,4.57
3,C2-C3-C4-N5 -179°; C4-N5-C6-Cl7 -157°,8.05

N#CC/C=N/CN:

conformer,shape,relative energy (kJ/mol)
1,C2-C3-C4-N5 -129°; C4-N5-C6-N7 -124°; N5-C6-N7-H13 -58°,0.00
2,C2-C3-C4-N5 129°; C4-N5-C6-N7 -120°; N5-C6-N7-H13 -177°,9.41
3,C2-C3-C4-N5 -133°; C4-N5-C6-N7 -123°; N5-C6-N7-H13 -61°,10.68
4,C2-C3-C4-N5 2°; C4-N5-C6-N7 -119°; N5-C6-N7-H13 -173°,13.64

N#CC/C=N\CN:

conformer,shape,relative energy (kJ/mol)
1,C2-C3-C4-N5 -180°; C4-N5-C6-N7 -179°; N5-C6-N7-H13 59°,0.00
2,C2-C3-C4-N5 -154°; C4-N5-C6-N7 -64°; N5-C6-N7-H13 180°,5.77
3,C2-C3-C4-N5 -121°; C4-N5-C6-N7 65°; N5-C6-N7-H13 57°,9.19

N#CC/C=N/Cc1ccccc1:

conformer,shape,relative energy (kJ/mol)
1,C2-C3-C4-N5 130°; C4-N5-C6-C7 -119°; N5-C6-C7-C8 121°,0.00
2,C2-C3-C4-N5 129°; C4-N5-C6-C7 -119°; N5-C6-C7-C8 -50°,0.09
3,C2-C3-C4-N5 131°; C4-N5-C6-C7 121°; N5-C6-C7-C8 54°,0.70
4,C2-C3-C4-N5 -130°; C4-N5-C6-C7 -117°; N5-C6-C7-C8 90°,0.86
5,C2-C3-C4-N5 126°; C4-N5-C6-C7 117°; N5-C6-C7-C8 135°,1.05

N#CC/N=C/CBr:

conformer,shape,relative energy (kJ/mol)
1,C2-C3-N4-C5 -120°; N4-C5-C6-Br7 119°,0.00
2,C2-C3-N4-C5 123°; N4-C5-C6-Br7 121°,1.31